Computed enthalpies of isomers (isolated molecules, 298.15 K, ±1.4 kJ/mol)

C15H21N5O2

| isomer | ΔH relative to the lowest isomer listed (kJ/mol) |
| --- | --- |
| C=C[C@H]1CN[C@](Oc2ccc3nn[nH]c3c2)([C@H](C)CNO)C1 | 10.2 |
| C=C[C@H]1CN[C@](Oc2ccc3nn[nH]c3c2)([C@@H](C)CNO)C1 | 4.5 |
| C=C[C@H]1CN[C@@](Oc2ccc3nn[nH]c3c2)([C@@H](C)CNO)C1 | 3.9 |
| C=C[C@H]1CN[C@@](Oc2ccc3nn[nH]c3c2)([C@H](C)CNO)C1 | 0.0 |

C5H10BrNO

| isomer | ΔH relative to the lowest isomer listed (kJ/mol) |
| --- | --- |
| CON1CC[C@H](Br)C1 | 210.4 |
| CO[C@H]1CCN(Br)C1 | 173.1 |
| OC[C@H]1CCN(Br)C1 | 130.3 |
| OCN1CC[C@H](Br)C1 | 62.0 |
| NC[C@H]1C[C@H](Br)CO1 | 53.2 |
| N[C@H]1CCC[C@H](Br)O1 | 0.0 |